**Electron affinities of radicals (computed, isolated molecules, 298.15 K, ±3 kJ/mol)**

radical: anion, electron affinity (kJ/mol)
CO[C](NC(=O)c1ccccc1)C(C)=O: CO[C-](NC(=O)c1ccccc1)C(C)=O, 171
[CH2]C(=O)C(NC(=O)c1ccccc1)OC: [CH2-]C(=O)C(NC(=O)c1ccccc1)OC, 244
COC([N]C(=O)c1ccccc1)N(C)C: COC([N-]C(=O)c1ccccc1)N(C)C, 305
COC([N]C(=O)c1ccccc1)SC: COC([N-]C(=O)c1ccccc1)SC, 314
COC([N]C(=O)c1ccccc1)C(C)=O: COC([N-]C(=O)c1ccccc1)C(C)=O, 337
COC(F)[N]C(=O)c1ccccc1: COC(F)[N-]C(=O)c1ccccc1, 339